Reaction enthalpies from bond strengths (calculated, isolated molecules, 298.15 K, bond dissociation enthalpies in kJ/mol, from a machine-learned potential, ±2 kJ/mol):

C#CCc1cccc(CCl)c1 + ammonia (N) -> aminoacetylene (C#CN) + Cc1cccc(CCl)c1; broken C-C in C#CCc1cccc(CCl)c1 467, N-H in ammonia (N) 449; formed C-N in aminoacetylene (C#CN) 505, C-H in Cc1cccc(CCl)c1 375; ΔH 916 - 880 = 36 kJ/mol

O=CC1COCO1 + hydrogen peroxide (OO) -> water (O) + O=C(O)C1COCO1; broken H-C in O=CC1COCO1 377, O-O in hydrogen peroxide (OO) 210; formed H-O in water (O) 496, C-O in O=C(O)C1COCO1 459; ΔH 587 - 955 = -368 kJ/mol